**Calculated heats of reaction (isolated molecules, 298.15 K, ±0.4 to 1.2 kcal/mol)**

reaction: type, heat of reaction (kcal/mol)
- ON=CCCc1ccccc1 + ClCl = ON=CCCc1ccc(Cl)cc1 + Cl: chlorination of the aromatic ring, -29.5
- C=CC1OCCCO1 + C = C=C + CC1OCCCO1: exchange of groups with methane, 1.9
- NCc1ccc2nc(Br)[nH]c2c1 + O[N+](=O)[O-] = NCc1ccc2nc(Br)[nH]c2c1[N+](=O)[O-] + O: nitration of the aromatic ring with nitric acid, -30.4
- O=S(=O)(c1nnno1)c1ncccc1C(O)c1nnc(S)[nH]1 + O[N+](=O)[O-] = O=[N+]([O-])c1ccnc(S(=O)(=O)c2nnno2)c1C(O)c1nnc(S)[nH]1 + O: nitration of the aromatic ring with nitric acid, -17.9
- NCc1cccc(NCCO)c1 + C = CCNc1cccc(CN)c1 + CO: exchange of groups with methane, 6.6
- CCc1ccc(C(F)(F)F)nn1 + O[N+](=O)[O-] = CCc1nnc(C(F)(F)F)cc1[N+](=O)[O-] + O: nitration of the aromatic ring with nitric acid, -22.7
- C=Cc1cccc2cc(NC(C)=O)[nH]c12 + Br = CC(=O)Nc1cc2cccc(CCBr)c2[nH]1: addition of hydrogen bromide to the C=C bond, -15.5
- CC#CC(=O)O = C#CC + O=C=O: loss of carbon dioxide, -9.6
- COc1ccc(C(C)(C)C)cn1 + ClCl = CC(C)(C)c1ccc(OCCl)nc1 + Cl: chlorination of a saturated carbon, -29.8
- CC(=O)C=C(C)CCl + C = CC=CC(C)=O + CCCl: exchange of groups with methane, 2.5
- CC(=O)c1ccc(C(F)(F)F)cn1 + ClCl = CC(=O)c1ncc(C(F)(F)F)cc1Cl + Cl: chlorination of the aromatic ring, -22.3
- CCc1nc2ccc(N)cc2[nH]1 + O[N+](=O)[O-] = CCc1nc2cc([N+](=O)[O-])c(N)cc2[nH]1 + O: nitration of the aromatic ring with nitric acid, -32.5